Isomers (computed, gas phase, 298.15 K)

C15H28N2OS (±0.3 kcal/mol):

isomer                                           relative enthalpy (kcal/mol)
C1CC[C@@H](CN[C@H]2CCC[C@@H]3SCCOC[C@H]23)NC1    0.0
C1CC[C@@H](CN[C@@H]2CCC[C@H]3SCCOC[C@H]23)NC1    2.6
C1CC[C@@H](CN[C@@H]2CCC[C@@H]3SCCOC[C@@H]32)NC1  2.8
C1CC[C@@H](CN[C@H]2CCC[C@@H]3SCCOC[C@@H]23)NC1   4.0

C5H10O2 (±0.17 kcal/mol):

isomer             relative enthalpy (kcal/mol)
C/C=C/[C@@H](O)CO  0.0
C/C=C\[C@@H](O)CO  1.6

C11H14N2 (±0.6 kcal/mol):

isomer                           relative enthalpy (kcal/mol)
CC(C)(C)c1nc2ccccc2[nH]1         0.0
CCc1ccc2nc(CC)[nH]c2c1           1.5
c1ncc2c(n1)[C@@H]1CCCC[C@@H]1C2  10.3
N#C[C@@H](CN)CCc1ccccc1          20.6
Cc1c[nH]c2cc(N(C)C)ccc12         22.7
CN(C)[C@@H](CC#N)c1ccccc1        33.3
c1cc([C@@H]2C[N@@]2C2CCC2)ccn1   65.8
c1nncc2c1[C@H]1CCCCC[C@@H]21     66.2

C5H9NOS (±0.18 kcal/mol):

isomer                   relative enthalpy (kcal/mol)
CS[C@@H]1N[C@H]1C(C)=O   0.0
CS[C@@H]1N[C@@H]1C(C)=O  2.2

C15H13F3 (±0.8 kcal/mol):

isomer                               relative enthalpy (kcal/mol)
CCc1ccc(-c2ccc(C(F)(F)F)cc2)cc1      0.0
CC#C[C@@H]1CCC=C1c1ccc(C(F)(F)F)cc1  49.4
C#CC/C=C(/c1ccc(C(F)(F)F)cc1)C1CC1   78.5

C13H19Br2N3O2S3 (±0.3 kcal/mol):

isomer                                                          relative enthalpy (kcal/mol)
Cc1cc(N(C)[C@@]2(Br)C[C@@H](Br)[C@](S)(CN)S2)cc(S(N)(=O)=O)c1   0.0
Cc1cc(N(C)[C@@]2(Br)C[C@H](Br)[C@@](S)(CN)S2)cc(S(N)(=O)=O)c1   0.6
Cc1cc(N(C)[C@@]2(Br)C[C@@H](Br)[C@@](S)(CN)S2)cc(S(N)(=O)=O)c1  1.6
Cc1cc(N(C)[C@@]2(Br)C[C@H](Br)[C@](S)(CN)S2)cc(S(N)(=O)=O)c1    4.0

C10H20NP (±0.2 kcal/mol):

isomer                        relative enthalpy (kcal/mol)
CP(C)N1CCC[C@@H]2CCC[C@@H]21  0.0
CP(C)N1CCC[C@@H]2CCC[C@H]21   0.4

C13H23NO2S (±0.3 kcal/mol):

isomer                                           relative enthalpy (kcal/mol)
OC[C@@H]1C[C@@H]1NC[C@@H]1COCC[C@@H]2CCS[C@H]21  0.0
OC[C@@H]1C[C@H]1NC[C@@H]1COCC[C@@H]2CCS[C@H]21   0.3
OC[C@@H]1C[C@@H]1NC[C@H]1COCC[C@H]2CCS[C@@H]21   1.2
OC[C@@H]1C[C@H]1NC[C@@H]1COCC[C@H]2CCS[C@@H]21   3.0